**Bond strengths (calculated, gas phase, 298.15 K, some bonds left out, from a machine-learned potential, ±2 kJ/mol)**

NCN1CCNC1

bond: radicals formed; bond dissociation enthalpy (kJ/mol)
C-N: [NH2] + [CH2]N1CCNC1; 335
C-N: [CH2]N + C1CNC[N]1; 302
N-H: [NH]CN1CCNC1 + [H]; 422
C-H: N[CH]N1CCNC1 + [H]; 382
C-H: NCN1[CH]CNC1 + [H]; 381
C-H: NCN1C[CH]NC1 + [H]; 389
N-H: NCN1CC[N]C1 + [H]; 384
C-H: NCN1[CH]NCC1 + [H]; 375

C#Cc1cscc1CN

C-C: [C]#C + NCc1[c]csc1; 600
C-C: C#Cc1[c]csc1 + [CH2]N; 421
C-N: C#Cc1cscc1[CH2] + [NH2]; 311
C-H: [C]#Cc1cscc1CN + [H]; 538
C-H: C#Cc1[c]scc1CN + [H]; 496
C-H: C#Cc1cs[c]c1CN + [H]; 493
C-H: C#Cc1cscc1[CH]N + [H]; 340
N-H: C#Cc1cscc1C[NH] + [H]; 423

C=CCCCCCBr

C-C: [CH]=C + [CH2]CCCCBr; 420
C-C: [CH2]C=C + [CH2]CCCBr; 311
C-C: [CH2]CC=C + [CH2]CCBr; 374
C-C: [CH2]CCC=C + [CH2]CBr; 365
C-C: [CH2]CCCC=C + [CH2]Br; 376
C-Br: [CH2]CCCCC=C + [Br]; 299
C-H: [CH]=CCCCCCBr + [H]; 465
C-H: C=[C]CCCCCBr + [H]; 450
C-H: C=C[CH]CCCCBr + [H]; 356
C-H: C=CC[CH]CCCBr + [H]; 416
C-H: C=CCC[CH]CCBr + [H]; 415
C-H: C=CCCC[CH]CBr + [H]; 400
C-H: C=CCCCC[CH]Br + [H]; 412

Cc1ccc2c(S(C)(=O)=O)c[nH]c2c1

C-C: [CH3] + CS(=O)(=O)c1c[nH]c2c[c]ccc12; 434
C-S: Cc1ccc2[c]c[nH]c2c1 + C[S](=O)=O; 386
C-S: Cc1ccc2c([S](=O)=O)c[nH]c2c1 + [CH3]; 302
C-H: [CH2]c1ccc2c(S(C)(=O)=O)c[nH]c2c1 + [H]; 373
C-H: Cc1[c]cc2c(S(C)(=O)=O)c[nH]c2c1 + [H]; 473
C-H: Cc1c[c]c2c(S(C)(=O)=O)c[nH]c2c1 + [H]; 478
C-H: [CH2]S(=O)(=O)c1c[nH]c2cc(C)ccc12 + [H]; 435
C-H: Cc1ccc2c(S(C)(=O)=O)[c][nH]c2c1 + [H]; 508
N-H: Cc1ccc2c(c1)[N]C=C2S(C)(=O)=O + [H]; 398
C-H: Cc1[c]c2[nH]cc(S(C)(=O)=O)c2cc1 + [H]; 476

O=S(=O)(Nc1ccc2onnc2n1)C1(O)CCCC1

C-N: [NH]S(=O)(=O)C1(O)CCCC1 + [c]1ccc2onnc2n1; 441
C-S: O=[S](=O)Nc1ccc2onnc2n1 + O[C]1CCCC1; 308
C-O: O=S(=O)(Nc1ccc2onnc2n1)[C]1CCCC1 + [OH]; 391
C-H: O=S(=O)(Nc1[c]cc2onnc2n1)C1(O)CCCC1 + [H]; 482
C-H: O=S(=O)(Nc1c[c]c2onnc2n1)C1(O)CCCC1 + [H]; 482
O-H: [O]C1(S(=O)(=O)Nc2ccc3onnc3n2)CCCC1 + [H]; 449
C-H: O=S(=O)(Nc1ccc2onnc2n1)C1(O)[CH]CCC1 + [H]; 405
C-H: O=S(=O)(Nc1ccc2onnc2n1)C1(O)C[CH]CC1 + [H]; 416

CSC(O)(C#N)CN(C)C

C-S: [CH3] + CN(C)CC(O)([S])C#N; 325
C-S: C[S] + CN(C)C[C](O)C#N; 245
C-O: CS[C](C#N)CN(C)C + [OH]; 336
C-C: CS[C](O)CN(C)C + [C]#N; 448
C-C: CS[C](O)C#N + [CH2]N(C)C; 295
C-N: [CH2]C(O)(C#N)SC + C[N]C; 347
C-N: C[N]CC(O)(C#N)SC + [CH3]; 328
C-H: [CH2]SC(O)(C#N)CN(C)C + [H]; 404
O-H: CSC([O])(C#N)CN(C)C + [H]; 425
C-H: CSC(O)(C#N)[CH]N(C)C + [H]; 393
C-H: [CH2]N(C)CC(O)(C#N)SC + [H]; 390

Cc1c[nH]c(C#CC2(CC(=O)c3cnsc3)Cc3ccccc32)n1

C-C: [CH3] + O=C(CC1(C#Cc2n[c]c[nH]2)Cc2ccccc21)c1cnsc1; 458
C-C: Cc1c[nH][c]n1 + [C]#CC1(CC(=O)c2cnsc2)Cc2ccccc21; 613
C-C: [C]#Cc1nc(C)c[nH]1 + O=C(C[C]1Cc2ccccc21)c1cnsc1; 469
C-C: Cc1c[nH]c(C#C[C]2Cc3ccccc32)n1 + [CH2]C(=O)c1cnsc1; 287
C-C: [CH2]C1(C#Cc2nc(C)c[nH]2)Cc2ccccc21 + O=[C]c1cnsc1; 371
C-C: Cc1c[nH]c(C#CC2(C[C]=O)Cc3ccccc32)n1 + [c]1cnsc1; 437
C-H: [CH2]c1c[nH]c(C#CC2(CC(=O)c3cnsc3)Cc3ccccc32)n1 + [H]; 381
C-H: Cc1[c][nH]c(C#CC2(CC(=O)c3cnsc3)Cc3ccccc32)n1 + [H]; 502
C-H: Cc1c[nH]c(C#CC2([CH]C(=O)c3cnsc3)Cc3ccccc32)n1 + [H]; 405
C-H: Cc1c[nH]c(C#CC2(CC(=O)c3[c]nsc3)Cc3ccccc32)n1 + [H]; 463
C-H: Cc1c[nH]c(C#CC2(CC(=O)c3[c]snc3)Cc3ccccc32)n1 + [H]; 493
C-H: Cc1c[nH]c(C#CC2(CC(=O)c3cnsc3)[CH]c3ccccc32)n1 + [H]; 392
C-H: Cc1c[nH]c(C#CC2(CC(=O)c3cnsc3)Cc3[c]cccc32)n1 + [H]; 472
C-H: Cc1c[nH]c(C#CC2(CC(=O)c3cnsc3)Cc3c[c]ccc32)n1 + [H]; 470
C-H: Cc1c[nH]c(C#CC2(CC(=O)c3cnsc3)Cc3cc[c]cc32)n1 + [H]; 470
C-H: Cc1c[nH]c(C#CC2(CC(=O)c3cnsc3)Cc3ccc[c]c32)n1 + [H]; 472

CN(O)C1CCCCO1

C-N: [CH3] + O[N]C1CCCCO1; 292
N-O: C[N]C1CCCCO1 + [OH]; 263
C-N: C[N]O + [CH]1CCCCO1; 286
C-H: [CH2]N(O)C1CCCCO1 + [H]; 401
O-H: CN([O])C1CCCCO1 + [H]; 316
C-H: CN(O)[C]1CCCCO1 + [H]; 399
C-H: CN(O)C1[CH]CCCO1 + [H]; 422
C-H: CN(O)C1C[CH]CCO1 + [H]; 414
C-H: CN(O)C1CC[CH]CO1 + [H]; 421
C-H: CN(O)C1CCC[CH]O1 + [H]; 402